## Proton affinities (computed, gas phase, 298.15 K, ±0.02 eV)

### O=C1CC(C2CCC2)N1

ion formed	atom	proton affinity (eV)
[OH+]=C1CC(C2CCC2)N1	O	9.108

### O=C1CC(C2CO2)N1

ion formed	atom	proton affinity (eV)
[OH+]=C1CC(C2CO2)N1	O	8.931
O=C1CC(C2C[OH+]2)N1	O	8.307

### O=C1CC(CCl)N1

ion formed	atom	proton affinity (eV)
[OH+]=C1CC(CCl)N1	O	8.874

### O=C1CC(CF)N1

ion formed	atom	proton affinity (eV)
[OH+]=C1CC(CF)N1	O	8.874